# Computed conformers (isolated molecules, atoms numbered as in the SMILES, hydrogens last, machine-learned potential, ±0.4 kJ/mol)

## NC[C@@]1(/N=N/c2nnon2)Cc2ccccc2[C@H]1C(=O)O

conformer: shape | energy above the lowest (kJ/mol)
1: H22-N1-C2-C3 -58°; N1-C2-C3-N4 59°; C2-C3-N4-N5 129°; N4-N5-C6-N7 0°; C17-C18-C19-O20 5°; hydrogen bond O21-H···N1 1.78 Å | 0.0
2: H22-N1-C2-C3 -66°; N1-C2-C3-N4 68°; C2-C3-N4-N5 -134°; N4-N5-C6-N7 -2°; C17-C18-C19-O20 6°; hydrogen bond O21-H···N1 1.84 Å | 2.0
3: H22-N1-C2-C3 57°; N1-C2-C3-N4 64°; C2-C3-N4-N5 -125°; N4-N5-C6-N7 4°; C17-C18-C19-O20 36° | 4.8
4: H22-N1-C2-C3 -54°; N1-C2-C3-N4 57°; C2-C3-N4-N5 129°; N4-N5-C6-N7 -2°; C17-C18-C19-O20 49° | 8.5
5: H22-N1-C2-C3 58°; N1-C2-C3-N4 169°; C2-C3-N4-N5 97°; N4-N5-C6-N7 2°; C17-C18-C19-O20 -120°; hydrogen bond O21-H···N1 1.77 Å | 10.6

## NC(=O)/C=C\[C@@H](O)c1ccc(Cl)cc1

1: H15-N1-C2-O3 174°; N1-C2-C4-C5 163°; C4-C5-C6-O7 70°; C5-C6-O7-H20 -70°; C5-C6-C8-C9 -118°; hydrogen bond O7-H···O3 1.91 Å | 0.0
2: H15-N1-C2-O3 4°; N1-C2-C4-C5 172°; C4-C5-C6-O7 -29°; C5-C6-O7-H20 49°; C5-C6-C8-C9 97°; hydrogen bond O7-H···O3 1.73 Å | 4.0
3: H15-N1-C2-O3 -5°; N1-C2-C4-C5 -172°; C4-C5-C6-O7 144°; C5-C6-O7-H20 180°; C5-C6-C8-C9 -79° | 5.3
4: H15-N1-C2-O3 -5°; N1-C2-C4-C5 -165°; C4-C5-C6-O7 -53°; C5-C6-O7-H20 56°; C5-C6-C8-C9 58°; hydrogen bond O7-H···O3 1.76 Å | 5.7

## C[C@@]1(OC[C@@H]2CCCS[C@@H]2NN)N[C@@H]2CCOC[C@H]2CS1

1: C1-C2-O3-C4 -55°; C2-O3-C4-C5 -172°; O3-C4-C5-C6 -65°; S9-C10-N11-N12 54°; C10-N11-N12-H36 -33°; C1 on C2 axial; O3 on C2 equatorial; C15 on C14 equatorial; C18 on C19 equatorial; C4 on C5 equatorial; N11 on C10 axial; N13 on C14 equatorial; C20 on C19 equatorial | 0.0
2: C1-C2-O3-C4 -65°; C2-O3-C4-C5 -176°; O3-C4-C5-C6 -179°; S9-C10-N11-N12 67°; C10-N11-N12-H36 162°; C1 on C2 axial; O3 on C2 equatorial; C15 on C14 equatorial; C18 on C19 equatorial; C4 on C5 equatorial; N11 on C10 axial; N13 on C14 equatorial; C20 on C19 equatorial | 7.1
3: C1-C2-O3-C4 173°; C2-O3-C4-C5 -105°; O3-C4-C5-C6 -66°; S9-C10-N11-N12 154°; C10-N11-N12-H36 153°; C1 on C2 axial; O3 on C2 equatorial; C15 on C14 equatorial; C18 on C19 equatorial; C4 on C5 equatorial; N11 on C10 axial; N13 on C14 equatorial; C20 on C19 equatorial | 16.1
4: C1-C2-O3-C4 156°; C2-O3-C4-C5 72°; O3-C4-C5-C6 -176°; S9-C10-N11-N12 56°; C10-N11-N12-H36 79° | 26.1